## Proton affinities of C#CCC(=C=O)C#N (computed, gas phase, 298.15 K, ±0.5 kcal/mol)

ion formed          atom  proton affinity (kcal/mol)
C#CCC(=C=O)C#[NH+]  N     192.2
C#CCC(=C=[OH+])C#N  O     146.3